# Heats of reaction, calculated (isolated molecules, 298.15 K, ±0.6 kcal/mol)

| reaction | type | reaction enthalpy (kcal/mol) | Gibbs energy of reaction (kcal/mol) | log10 K |
| --- | --- | --- | --- | --- |
| ClC#Cc1nnc(Cl)[nH]1 + C → C#CCl + Cc1nnc(Cl)[nH]1 | exchange of groups with methane | 2.5 | 1.7 | -1.3 |
| ClC#Cc1nnc(Cl)[nH]1 + [H][H] → ClC=Cc1nnc(Cl)[nH]1 | hydrogenation of the C#C bond to C=C | -53.9 | -44.5 | 32.6 |
| ClC#Cc1nnsn1 + [H][H] → ClC=Cc1nnsn1 | hydrogenation of the C#C bond to C=C | -53.5 | -44.3 | 32.5 |
| ClC#Cn1ncnn1 + ClCl → ClC#Cn1nnc(Cl)n1 + Cl | chlorination of the aromatic ring | -24.4 | -23.9 | 17.5 |
| ClC#Cn1ncnn1 + O[N+](=O)[O-] → O=[N+]([O-])c1nnn(C#CCl)n1 + O | nitration of the aromatic ring with nitric acid | -16.5 | -15.3 | 11.2 |
| ClC#Cn1ncnn1 + [H][H] → ClC=Cn1ncnn1 | hydrogenation of the C#C bond to C=C | -61.6 | -52.3 | 38.4 |